## Conformers (computed, gas phase, atoms numbered as in the SMILES, hydrogens last, ±0.004 eV)

### CC(C)(C)C[C@H]([SiH3])C#N

conformer: shape, energy above the lowest (eV)
- 1: C1-C2-C5-C6 -58°; C2-C5-C6-Si7 -158°, 0.000
- 2: C1-C2-C5-C6 50°; C2-C5-C6-Si7 57°, 0.120

### CC(C)[C@H](C#N)CC(F)(F)F

- 1: C1-C2-C4-C5 -60°; C2-C4-C7-C8 -62°; C4-C7-C8-F9 73°, 0.000
- 2: C1-C2-C4-C5 -62°; C2-C4-C7-C8 -160°; C4-C7-C8-F9 178°, 0.009
- 3: C1-C2-C4-C5 67°; C2-C4-C7-C8 -161°; C4-C7-C8-F9 60°, 0.047
- 4: C1-C2-C4-C5 -177°; C2-C4-C7-C8 -168°; C4-C7-C8-F9 176°, 0.057
- 5: C1-C2-C4-C5 -176°; C2-C4-C7-C8 57°; C4-C7-C8-F9 -70°, 0.081

### CC(C)[C@H](C#N)CC(N)=O

- 1: C1-C2-C4-C5 -57°; C2-C4-C7-C8 50°; C4-C7-C8-N9 73°; C7-C8-N9-H21 -174°, 0.000
- 2: C1-C2-C4-C5 -65°; C2-C4-C7-C8 -67°; C4-C7-C8-N9 154°; C7-C8-N9-H21 6°, 0.001
- 3: C1-C2-C4-C5 63°; C2-C4-C7-C8 -165°; C4-C7-C8-N9 -92°; C7-C8-N9-H21 16°, 0.019
- 4: C1-C2-C4-C5 -63°; C2-C4-C7-C8 -165°; C4-C7-C8-N9 -130°; C7-C8-N9-H21 174°, 0.022
- 5: C1-C2-C4-C5 -179°; C2-C4-C7-C8 -173°; C4-C7-C8-N9 -101°; C7-C8-N9-H21 19°, 0.048

### CC(C)[C@H](C#N)C[C@H]1CO1

- 1: C1-C2-C4-C5 -57°; C2-C4-C7-C8 59°; C4-C7-C8-C9 -154°, 0.000
- 2: C1-C2-C4-C5 64°; C2-C4-C7-C8 -58°; C4-C7-C8-C9 -132°, 0.010
- 3: C1-C2-C4-C5 -61°; C2-C4-C7-C8 58°; C4-C7-C8-C9 92°, 0.041
- 4: C1-C2-C4-C5 -58°; C2-C4-C7-C8 176°; C4-C7-C8-C9 89°, 0.046
- 5: C1-C2-C4-C5 63°; C2-C4-C7-C8 -166°; C4-C7-C8-C9 -149°, 0.087

### CC(C)[C@H](C#N)Cc1ccc(N)cc1

- 1: C1-C2-C4-C5 -64°; C2-C4-C7-C8 -61°; C4-C7-C8-C9 106°; C10-C11-N12-H27 156°, 0.000
- 2: C1-C2-C4-C5 -62°; C2-C4-C7-C8 -168°; C4-C7-C8-C9 -89°; C10-C11-N12-H27 156°, 0.011
- 3: C1-C2-C4-C5 -52°; C2-C4-C7-C8 57°; C4-C7-C8-C9 -103°; C10-C11-N12-H27 -27°, 0.032
- 4: C1-C2-C4-C5 -179°; C2-C4-C7-C8 -178°; C4-C7-C8-C9 -93°; C10-C11-N12-H27 26°, 0.042
- 5: C1-C2-C4-C5 -81°; C2-C4-C7-C8 58°; C4-C7-C8-C9 -102°; C10-C11-N12-H27 -157°, 0.073

### CC(C)[C@H](C)C#N

- 1: C1-C2-C4-C5 -173°, 0.000
- 2: C1-C2-C4-C5 -56°, 0.018
- 3: C1-C2-C4-C5 58°, 0.036